Computed bonds broken and formed (isolated molecules, 298.15 K, bond dissociation enthalpies in kJ/mol, ±3 kJ/mol)

CC(=O)Nc1ccc(-c2ccccc2)[nH]1 + S → CC(=O)NS + c1ccc(-c2ccc[nH]2)cc1
Broken: N-C in CC(=O)Nc1ccc(-c2ccccc2)[nH]1 499.4, S-H in S 380.5
Formed: N-S in CC(=O)NS 303.6, C-H in c1ccc(-c2ccc[nH]2)cc1 501.0
ΔH = 879.9 - 804.6 = 75.3 kJ/mol